## Enthalpies of homolysis of C#CCC(O)CCN, computed (gas phase, 298.15 K, ±1.9 kJ/mol)

bond	radicals formed	enthalpy of homolysis (kJ/mol)
C-C	C#C[CH2] + NCC[CH]O	309.7
C-C	C#CCC([CH2])O + [CH2]N	355.8
C-N	C#CCC(O)C[CH2] + [NH2] (amino radical)	364.4
C-H	C#C[CH]C(O)CCN + [H] (hydrogen atom)	374.3
C-C	C#CC[CH]O + [CH2]CN	375.1
C-H	C#CC[C](O)CCN + [H] (hydrogen atom)	385.9
C-H	C#CCC(O)C[CH]N + [H] (hydrogen atom)	388.3
C-O	C#CC[CH]CCN + [OH] (hydroxyl radical)	414.2
C-H	C#CCC(O)[CH]CN + [H] (hydrogen atom)	419.5
N-H	C#CCC(O)CC[NH] + [H] (hydrogen atom)	420.3
O-H	C#CCC([O])CCN + [H] (hydrogen atom)	452.5
C-C	[C]#C + [CH2]C(O)CCN	526.9
C-H	[C]#CCC(O)CCN + [H] (hydrogen atom)	552.3